Computed isomers of C11H20F2N4O3S (isolated molecules, 298.15 K, ±0.013 eV):

isomer: ΔH relative to the lowest isomer listed (eV)
CC(C)(C(F)F)[C@@]1(NN)COCS[C@H](/C=N/O)[C@@H]1C(N)=O: 0.000
CC(C)(C(F)F)[C@@]1(NN)COCS[C@@H](/C=N/O)[C@@H]1C(N)=O: 0.034
CC(C)(C(F)F)[C@@]1(NN)COCS[C@@H](/C=N\O)[C@H]1C(N)=O: 0.166
CC(C)(C(F)F)[C@@]1(NN)COCS[C@@H](/C=N\O)[C@@H]1C(N)=O: 0.255